**Calculated isomers (gas phase, 298.15 K)**

C6H12N6O5S (±1.2 kJ/mol)

| isomer | relative enthalpy (kJ/mol) |
| --- | --- |
| NS(=O)(=O)[C@](O)([C@@H]1CC[C@H](NO)O1)n1cnnn1 | 0 |
| NS(=O)(=O)[C@](O)([C@H]1CC[C@@H](NO)O1)n1cnnn1 | 20 |
| NS(=O)(=O)[C@](O)([C@@H]1CC[C@@H](NO)O1)n1cnnn1 | 32 |
| NS(=O)(=O)[C@](O)([C@H]1CC[C@H](NO)O1)n1cnnn1 | 32 |

C9H10O2 (±0.9 kJ/mol)

| isomer | relative enthalpy (kJ/mol) |
| --- | --- |
| C#C[C@H]1C[C@H](C2CC2)C(=O)O1 | 0 |
| C#C[C@H]1C[C@@H](C2CC2)C(=O)O1 | 2 |

C8H12O2 (±0.8 kJ/mol)

| isomer | relative enthalpy (kJ/mol) |
| --- | --- |
| COC[C@@H]1C=C[C@@H](O)C=C1 | 0 |
| COC[C@@H]1C=C[C@H](O)C=C1 | 0 |

C7H16OSi (±1.7 kJ/mol)

| isomer | relative enthalpy (kJ/mol) |
| --- | --- |
| C[Si](C)(C)[C@H]1CCOC1 | 0 |
| C[C@H]1OC[C@@H]1[Si](C)(C)C | 57 |